## Calculated reaction enthalpies from bond strengths (isolated molecules, 298.15 K, bond dissociation enthalpies in kJ/mol, ±1.9 kJ/mol)

N#CC(=O)CC=O + water, O → N#CO + O=CCC=O: ΔH 66.3 kJ/mol
  broken: C-C in N#CC(=O)CC=O 434.4, O-H in water, O 496.4
  formed: C-O in N#CO 491.9, C-H in O=CCC=O 372.6